Reaction energies, computed (isolated molecules, 298.15 K, ±0.03 eV)

reaction: type, heat of reaction (eV)
NC(=O)c1ccc(-c2cc(N)n[nH]2)cc1 = N#Cc1ccc(-c2cc(N)n[nH]2)cc1 + O: reverse of the addition of water to the C≡N bond, 0.770
N#Cc1ccc(-c2cc(N)n[nH]2)cc1Cl + Cl = N#Cc1ccc(-c2cc(N)n[nH]2)cc1 + ClCl: reverse of the chlorination of the aromatic ring, 1.174
N#Cc1ccc(-c2cc(N)n[nH]2)cc1[N+](=O)[O-] + O = N#Cc1ccc(-c2cc(N)n[nH]2)cc1 + O[N+](=O)[O-]: reverse of the nitration of the aromatic ring with nitric acid, 1.007
N#Cc1ccc(-c2cc(N)n[nH]2)c([N+](=O)[O-])c1 + O = N#Cc1ccc(-c2cc(N)n[nH]2)cc1 + O[N+](=O)[O-]: reverse of the nitration of the aromatic ring with nitric acid, 1.012
N#Cc1ccc(-c2cc(N)[nH]n2)cc1 + 2 O = N#Cc1ccc(-c2cc([N+](=O)[O-])[nH]n2)cc1 + 3 [H][H]: reverse of the reduction of the nitro group with hydrogen, 4.893
N#Cc1ccc(-c2n[nH]c([N+](=O)[O-])c2[N+](=O)[O-])cc1 + O = N#Cc1ccc(-c2cc([N+](=O)[O-])[nH]n2)cc1 + O[N+](=O)[O-]: reverse of the nitration of the aromatic ring with nitric acid, 0.663
C#N + Cc1ccc(-c2cc([N+](=O)[O-])[nH]n2)cc1 = N#Cc1ccc(-c2cc([N+](=O)[O-])[nH]n2)cc1 + C: reverse of the exchange of groups with methane, -0.358
N#Cc1ccc(-c2cc([N+](=O)[O-])[nH]n2)cc1Cl + Cl = N#Cc1ccc(-c2cc([N+](=O)[O-])[nH]n2)cc1 + ClCl: reverse of the chlorination of the aromatic ring, 1.171
N#Cc1ccc(-c2cc([N+](=O)[O-])n[nH]2)cc1 + O = N#Cc1ccc(-c2ccn[nH]2)cc1 + O[N+](=O)[O-]: reverse of the nitration of the aromatic ring with nitric acid, 1.106
N#Cc1ccc(-c2ccn[nH]2)cc1Cl + Cl = N#Cc1ccc(-c2ccn[nH]2)cc1 + ClCl: reverse of the chlorination of the aromatic ring, 1.172
C#N + Cc1ccc(-c2ccn[nH]2)cc1 = N#Cc1ccc(-c2ccn[nH]2)cc1 + C: reverse of the exchange of groups with methane, -0.359
NC(=O)c1ccc(-c2ccn[nH]2)cc1 = N#Cc1ccc(-c2ccn[nH]2)cc1 + O: reverse of the addition of water to the C≡N bond, 0.776
N#Cc1cc([N+](=O)[O-])n[nH]1 + O = N#Cc1ccn[nH]1 + O[N+](=O)[O-]: reverse of the nitration of the aromatic ring with nitric acid, 1.005
N#Cc1[nH]ncc1[N+](=O)[O-] + O = N#Cc1ccn[nH]1 + O[N+](=O)[O-]: reverse of the nitration of the aromatic ring with nitric acid, 0.968
NC(=O)c1ccn[nH]1 = N#Cc1ccn[nH]1 + O: reverse of the addition of water to the C≡N bond, 0.960
C#N + Cc1ccn[nH]1 = N#Cc1ccn[nH]1 + C: reverse of the exchange of groups with methane, -0.235
NC(=O)c1[nH]nc(Cc2ccccc2)c1Cl + Cl = NC(=O)c1cc(Cc2ccccc2)n[nH]1 + ClCl: reverse of the chlorination of the aromatic ring, 1.219
Cc1cc(Cc2ccccc2)n[nH]1 + NC=O = NC(=O)c1cc(Cc2ccccc2)n[nH]1 + C: reverse of the exchange of groups with methane, -0.413
NC(=O)c1cc(Cc2cccc([N+](=O)[O-])c2)n[nH]1 + O = NC(=O)c1cc(Cc2ccccc2)n[nH]1 + O[N+](=O)[O-]: reverse of the nitration of the aromatic ring with nitric acid, 1.340
Cc1cc(C(N)=O)[nH]n1 + Cc1ccccc1 = NC(=O)c1cc(Cc2ccccc2)n[nH]1 + C: reverse of the exchange of groups with methane, -0.114
NC(=O)c1n[nH]c(O)c1Cl + Cl = NC(=O)c1cc(O)[nH]n1 + ClCl: reverse of the chlorination of the aromatic ring, 1.061
N + O=C(O)c1cc(O)[nH]n1 = NC(=O)c1cc(O)[nH]n1 + O: reverse of the hydrolysis of the C(=O)-N bond, -0.171
Cc1cc(O)[nH]n1 + NC=O = NC(=O)c1cc(O)[nH]n1 + C: reverse of the exchange of groups with methane, -0.443
NC(=O)c1n[nH]c(O)c1[N+](=O)[O-] + O = NC(=O)c1cc(O)[nH]n1 + O[N+](=O)[O-]: reverse of the nitration of the aromatic ring with nitric acid, 1.169
NC(=O)c1cc([N+](=O)[O-])[nH]n1 + O = NC(=O)c1cc[nH]n1 + O[N+](=O)[O-]: reverse of the nitration of the aromatic ring with nitric acid, 1.082
NC(=O)c1cc(Cl)[nH]n1 + Cl = NC(=O)c1cc[nH]n1 + ClCl: reverse of the chlorination of the aromatic ring, 1.115
NC(=O)c1n[nH]cc1Cl + Cl = NC(=O)c1cc[nH]n1 + ClCl: reverse of the chlorination of the aromatic ring, 0.993
NC(Cl)c1cc(Br)[nH]n1 + Cl = NCc1cc(Br)[nH]n1 + ClCl: reverse of the chlorination of a saturated carbon, 1.459
NCc1cc(Cl)[nH]n1 + Br = NCc1cc(Br)[nH]n1 + Cl: reverse of the exchange of bromine for chlorine, -0.054
NCc1n[nH]c(Br)c1Cl + Cl = NCc1cc(Br)[nH]n1 + ClCl: reverse of the chlorination of the aromatic ring, 1.124
CNC(=O)c1cc(CN)[nH]n1 + O = NCc1cc(C(=O)O)n[nH]1 + CN: reverse of the condensation of the acid with methylamine, 0.402
COC(=O)c1cc(CN)[nH]n1 + O = NCc1cc(C(=O)O)n[nH]1 + CO: reverse of the esterification with methanol, 0.155
NC(Cl)c1cc(C(=O)O)n[nH]1 + Cl = NCc1cc(C(=O)O)n[nH]1 + ClCl: reverse of the chlorination of a saturated carbon, 1.397
CN + Cc1cc(C(=O)O)n[nH]1 = NCc1cc(C(=O)O)n[nH]1 + C: reverse of the exchange of groups with methane, -0.240
NCc1cc(C2(Cl)CC2)[nH]n1 + Cl = NCc1cc(C2CC2)[nH]n1 + ClCl: reverse of the chlorination of a saturated carbon, 1.242
NCc1n[nH]c(C2CC2)c1[N+](=O)[O-] + O = NCc1cc(C2CC2)[nH]n1 + O[N+](=O)[O-]: reverse of the nitration of the aromatic ring with nitric acid, 1.301
CCCc1cc(CN)n[nH]1 = NCc1cc(C2CC2)[nH]n1 + [H][H]: reverse of the opening of the three-membered ring with hydrogen, 1.570
NCc1n[nH]c(C2CC2)c1Cl + Cl = NCc1cc(C2CC2)[nH]n1 + ClCl: reverse of the chlorination of the aromatic ring, 1.189
NCc1cc(C2CC2Cl)n[nH]1 + Cl = NCc1cc(C2CC2)n[nH]1 + ClCl: reverse of the chlorination of a saturated carbon, 1.261
NCc1[nH]nc(C2CC2)c1Cl + Cl = NCc1cc(C2CC2)n[nH]1 + ClCl: reverse of the chlorination of the aromatic ring, 1.199
NCc1[nH]nc(C2CC2)c1[N+](=O)[O-] + O = NCc1cc(C2CC2)n[nH]1 + O[N+](=O)[O-]: reverse of the nitration of the aromatic ring with nitric acid, 1.346
NC(Cl)c1cc(C2CC2)n[nH]1 + Cl = NCc1cc(C2CC2)n[nH]1 + ClCl: reverse of the chlorination of a saturated carbon, 1.454
CN + Cc1cc(CC(=O)O)n[nH]1 = NCc1cc(CC(=O)O)n[nH]1 + C: reverse of the exchange of groups with methane, -0.239
NCc1[nH]nc(CC(=O)O)c1[N+](=O)[O-] + O = NCc1cc(CC(=O)O)n[nH]1 + O[N+](=O)[O-]: reverse of the nitration of the aromatic ring with nitric acid, 1.346
CCc1cc(CN)[nH]n1 + O=CO = NCc1cc(CC(=O)O)n[nH]1 + C: reverse of the exchange of groups with methane, -0.419
COC(=O)Cc1cc(CN)[nH]n1 + O = NCc1cc(CC(=O)O)n[nH]1 + CO: reverse of the esterification with methanol, 0.181